## Acidities of CC1CC(Br)CCC1=O (computed, gas phase, 298.15 K, ±0.5 kcal/mol)

ion formed	atom	deprotonation enthalpy (kcal/mol)
C[C-]1CC(Br)CCC1=O	C	359.2
CC1CC(Br)C[CH-]C1=O	C	359.7